Calculated enthalpies of isomers (isolated molecules, 298.15 K, ±2 kJ/mol)

C8H14F2:

{"isomer": "C[C@H]1CCC[C@@H](C(F)F)C1", "relative_enthalpy_kj_per_mol": 0}
{"isomer": "C[C@H]1CCCC[C@@H]1C(F)F", "relative_enthalpy_kj_per_mol": 5}
{"isomer": "C[C@H]1CC[C@](C)(C(F)F)C1", "relative_enthalpy_kj_per_mol": 13}
{"isomer": "CC[C@H]1C[C@H](F)CC[C@H]1F", "relative_enthalpy_kj_per_mol": 14}
{"isomer": "FC(F)C1CCCCCC1", "relative_enthalpy_kj_per_mol": 36}
{"isomer": "CC(C)(C)/C=C/CC(F)F", "relative_enthalpy_kj_per_mol": 72}
{"isomer": "CC(C)(C)C/C=C/C(F)F", "relative_enthalpy_kj_per_mol": 78}
{"isomer": "C/C(=C\\C(C)(C)C)C(F)F", "relative_enthalpy_kj_per_mol": 81}
{"isomer": "FC(F)CCCC1CCC1", "relative_enthalpy_kj_per_mol": 111}

C9H11BrO:

{"isomer": "Cc1cccc(C[C@H](O)Br)c1", "relative_enthalpy_kj_per_mol": 0}
{"isomer": "Cc1ccc([C@H](O)CBr)cc1", "relative_enthalpy_kj_per_mol": 9}
{"isomer": "Cc1ccc([C@H](Br)CO)cc1", "relative_enthalpy_kj_per_mol": 13}
{"isomer": "CC(C)c1c(O)cccc1Br", "relative_enthalpy_kj_per_mol": 16}
{"isomer": "OCCc1cccc(CBr)c1", "relative_enthalpy_kj_per_mol": 23}
{"isomer": "OCc1cccc(CCBr)c1", "relative_enthalpy_kj_per_mol": 29}
{"isomer": "CC[C@H](Br)Oc1ccccc1", "relative_enthalpy_kj_per_mol": 38}
{"isomer": "BrCCCOc1ccccc1", "relative_enthalpy_kj_per_mol": 51}